Computed reaction enthalpies from bond strengths (gas phase, 298.15 K, bond dissociation enthalpies in kcal/mol, from a machine-learned potential, ±0.5 kcal/mol)

Oc1ccc(O)o1 + OO → O + Oc1cc(O)c(O)o1
Broken: H-C in Oc1ccc(O)o1 120.9, O-O in OO 50.1
Formed: H-O in O 118.6, C-O in Oc1cc(O)c(O)o1 114.1
ΔH = 171.0 - 232.7 = -61.7 kcal/mol

CN(C)CC#CCF + OO → OCF + CN(C)CC#CO
Broken: C-C in CN(C)CC#CCF 122.2, O-O in OO 50.1
Formed: C-O in OCF 103.1, C-O in CN(C)CC#CO 120.3
ΔH = 172.3 - 223.4 = -51.1 kcal/mol